## Reaction enthalpies from bond strengths, computed (isolated molecules, 298.15 K, bond dissociation enthalpies in kcal/mol, from a machine-learned potential, ±0.6 kcal/mol)

CC(=O)OC1CCC(Cc2ccccc2)C1 + Cl (hydrogen chloride) -> CC(=O)OC1CCC(CCl)C1 + c1ccccc1 (benzene); broken C-C in CC(=O)OC1CCC(Cc2ccccc2)C1 103.1, Cl-H in Cl (hydrogen chloride) 103.0; formed C-Cl in CC(=O)OC1CCC(CCl)C1 85.4, C-H in c1ccccc1 (benzene) 112.6; ΔH 206.1 - 198.0 = 8.1 kcal/mol

CC(C)(C)C1CCC(Br)C1 + Br (hydrogen bromide) -> CC(C)(C)Br + BrC1CCCC1 (bromocyclopentane); broken C-C in CC(C)(C)C1CCC(Br)C1 82.7, Br-H in Br (hydrogen bromide) 87.2; formed C-Br in CC(C)(C)Br 71.1, C-H in BrC1CCCC1 (bromocyclopentane) 96.9; ΔH 169.9 - 168.0 = 1.9 kcal/mol

CC(C)(C)C1CCC(C(F)(F)F)C1 + S (hydrogen sulfide) -> FC(F)(F)C1CCC(S)C1 + CC(C)C (isobutane); broken C-C in CC(C)(C)C1CCC(C(F)(F)F)C1 82.5, S-H in S (hydrogen sulfide) 90.9; formed C-S in FC(F)(F)C1CCC(S)C1 72.2, C-H in CC(C)C (isobutane) 96.8; ΔH 173.4 - 169.0 = 4.4 kcal/mol

CC(C)(C)C1CCC(C(N)=O)C1 + Br (hydrogen bromide) -> NBr + CC(C)(C)C1CCC(C=O)C1; broken N-C in CC(C)(C)C1CCC(C(N)=O)C1 98.2, Br-H in Br (hydrogen bromide) 87.2; formed N-Br in NBr 52.1, C-H in CC(C)(C)C1CCC(C=O)C1 89.4; ΔH 185.4 - 141.5 = 43.9 kcal/mol